# Electron affinities of radicals (calculated, isolated molecules, 298.15 K, from a machine-learned potential, ±2 kJ/mol)

{"radical": "[CH2]C(=O)C(C)(C)CC(=O)O", "anion": "[CH2-]C(=O)C(C)(C)CC(=O)O", "electron_affinity_kj_per_mol": 202.1}
{"radical": "CC(=O)C(C)(C)[CH]C(=O)O", "anion": "CC(=O)C(C)(C)[CH-]C(=O)O", "electron_affinity_kj_per_mol": 213.6}
{"radical": "CC(=O)C(C)(C)CC([O])=O", "anion": "CC(=O)C(C)(C)CC(=O)[O-]", "electron_affinity_kj_per_mol": 359.3}